Geometry (computed, isolated molecules, Å, at the energy minimum)

27
C13H13F
C 2.97 -2.39 -2.23
H 0.81 1.74 -2.00
C 0.19 0.39 -0.45
C -2.99 0.64 1.16
H 2.46 -3.00 -2.99
H -0.84 1.75 3.64
H -0.20 -1.17 0.97
C 1.27 -1.77 -0.48
C -0.40 1.68 1.59
H 2.41 0.16 -3.00
C 0.93 0.75 -1.57
H 3.39 -3.07 -1.49
C -1.19 1.51 2.65
C 2.02 -1.41 -1.60
C 1.84 -0.14 -2.14
F -2.71 -0.13 3.36
H 0.61 2.04 1.73
C -2.59 1.01 2.54
H 1.40 -2.75 -0.04
C -2.19 0.80 0.10
H -0.76 2.28 -0.41
C -0.80 1.36 0.18
H -3.98 0.22 1.04
H -2.54 0.51 -0.88
C 0.37 -0.88 0.09
H 3.79 -1.87 -2.73
H -3.29 1.73 2.96
SMILES: Cc1ccc([C@H]2C=C[C@@H](F)C=C2)cc1

19
C6H8O4S
O 1.38 0.26 1.31
H -2.91 0.47 -1.29
H 1.62 0.95 -0.56
C -0.81 0.50 -1.31
H 0.24 -0.33 3.70
H 1.79 0.49 3.79
H 2.43 -0.62 -0.24
C 1.55 -0.82 2.12
C -2.29 0.78 -3.29
H 1.67 -1.25 4.19
C -2.12 0.10 -1.95
C 1.31 -0.45 3.55
H -1.96 1.84 -3.33
O -2.74 0.22 -4.26
H -2.23 -0.97 -2.07
C 1.55 -0.01 -0.07
O -0.47 1.65 -1.19
O 1.84 -1.91 1.70
S 0.16 -0.90 -0.79
SMILES: CC(=O)OCSC(=O)CC=O

47
C13H27NO4SSi
C -0.97 1.58 -2.40
O -0.04 -3.16 0.66
H -0.91 -0.45 3.56
H -2.88 2.43 -0.11
O 4.06 0.54 0.92
H 0.83 0.51 -1.00
O -1.91 1.90 -4.62
H -1.06 2.25 -4.88
H -0.14 -0.43 -3.04
H -2.17 3.24 -3.05
H -2.51 -1.22 -0.08
H -0.02 2.03 -2.72
H 0.73 -0.71 4.14
H -3.04 1.71 -2.97
S 3.55 -0.69 0.41
Si 0.74 -0.35 1.70
H 2.87 -1.31 2.52
C 1.15 1.47 1.83
C -0.06 -2.13 -0.33
H 4.87 -2.27 -0.42
N 4.79 -1.78 0.46
C -1.02 1.61 -0.85
H 5.64 -1.33 0.73
C 2.38 -1.32 1.55
H -1.99 -1.41 1.59
C -2.43 1.45 -0.28
H 0.94 -2.11 -0.77
C -0.42 -0.75 0.24
C -0.23 0.28 -0.89
O 2.97 -0.76 -0.90
C -2.43 0.62 1.00
H -3.07 0.93 -0.99
H 1.57 1.86 0.91
C -2.09 2.16 -3.23
H -0.77 -2.39 -1.12
C -1.89 -0.77 0.71
H -3.44 0.55 1.40
H 2.17 -2.35 1.28
H -0.94 -3.34 0.92
H -0.52 2.45 -0.37
H 1.90 1.61 2.61
H -0.13 -2.02 3.32
C 0.03 -0.94 3.33
C -0.79 0.05 -2.32
H -1.82 1.11 1.77
H -1.76 -0.45 -2.32
H 0.27 2.05 2.09
SMILES: C[Si](C)(CS(N)(=O)=O)[C@@]1(CO)CCC[C@@H]2[C@H](CO)C[C@@H]21

15
C5H8N2
H 1.03 -0.83 1.61
H -1.20 -1.81 0.93
C 0.17 -0.19 1.40
H 1.13 0.12 -3.10
H -1.98 -0.32 1.43
C -1.13 -0.97 1.61
N 0.86 -0.34 -1.02
C 0.29 0.35 0.01
C 0.74 0.43 -2.15
H -1.19 -1.35 2.63
H -0.16 2.42 -2.33
H 0.22 0.65 2.08
N -0.17 1.51 -0.39
C 0.11 1.57 -1.74
H 1.29 -1.24 -0.95
SMILES: CCc1ncc[nH]1

27
C13H12BrN
C -0.78 0.99 -1.28
C 1.01 -1.59 2.76
C 0.50 0.59 -1.67
Br -1.16 2.95 0.74
C -1.20 1.06 0.16
H 1.22 0.29 -0.91
C 0.84 0.54 -3.01
H 2.67 -2.27 3.70
H 1.20 1.55 1.48
C -1.36 1.30 -3.61
C 1.50 -0.31 2.48
C -0.22 -1.96 2.21
H 1.49 -3.42 3.49
C 0.80 0.56 1.67
C -0.42 0.19 1.11
H 0.19 0.86 -5.03
H -1.87 -1.39 0.98
C -1.70 1.35 -2.27
C -0.92 -1.08 1.40
H 2.45 -0.00 2.92
H -2.09 1.57 -4.36
H -2.25 0.81 0.23
H -0.63 -2.94 2.43
N 1.68 -2.44 3.63
H 1.84 0.23 -3.30
C -0.08 0.90 -3.99
H -2.69 1.67 -1.97
SMILES: Nc1ccc([C@@H](Br)c2ccccc2)cc1

15
C5H5NO4
H 3.02 1.26 -1.33
H -3.34 -1.27 2.68
O 1.53 -0.88 -1.05
H 1.95 1.09 -2.73
H -0.41 -2.40 0.57
C -0.78 -1.41 0.75
C 2.09 1.59 -1.78
C -1.88 -1.00 1.54
N -2.05 0.30 1.54
H 2.08 2.67 -1.90
O -1.04 0.80 0.71
O -2.68 -1.81 2.24
C 0.83 0.01 -0.63
O 0.99 1.30 -0.90
C -0.31 -0.24 0.27
SMILES: COC(=O)c1cc(O)no1